## Geometry (calculated, gas phase, Å, at the energy minimum)

27
C9H16O2
H 0.874 -0.735 -1.355
O -1.896 1.224 0.945
C -0.879 0.291 0.588
C 2.249 0.899 -1.742
H 2.221 0.732 -2.816
C -0.059 0.985 -0.489
H -0.406 2.643 0.422
H 4.224 0.701 -0.652
C 1.173 0.200 -0.880
H -2.141 -0.825 -0.734
H 2.281 0.749 0.911
H -4.159 -2.072 2.130
C 2.264 -0.062 0.185
H -2.513 0.780 1.533
C -1.501 -1.025 0.129
C -2.299 -1.643 1.233
H -0.703 1.117 -1.369
C 3.323 0.154 -0.918
H 3.603 -0.787 -1.388
H -0.227 0.112 1.452
H -4.225 -1.214 0.493
H -0.708 -1.707 -0.182
O 0.359 2.254 -0.012
H 2.261 1.966 -1.535
H 2.253 -1.019 0.704
C -3.631 -1.639 1.293
H -1.735 -2.078 2.053
SMILES: C=CC[C@H](O)[C@@H](O)C1CCC1